Computed forces (±0.2 kcal/mol/Å), one bond to hydrogen stretched or pressed. Atoms in the order of the SMILES, hydrogens last

molecule,bond,relaxed length (Å),length (Å),"force on H, away from its neighbour (kcal/mol/Å)",energy above the relaxed shape (kcal/mol)
CC(=O)/N=C/C=C\C(C)C,C1–H13,1.090,1.002,85.9,3.4
C#C[C@@H]1C=CCC[C@H]1C=O,C7–H18,1.091,1.418,-101.7,22.7
CC(=O)O[C@@H](Cc1ccco1)C(=O)O,C9–H22,1.075,1.182,-66.8,4.0
C#CC/C=[N+](/C)[O-],C3–H9,1.092,1.202,-58.8,3.6
C=C(C)c1cc(CC(C)=O)no1,C9–H23,1.091,1.004,85.7,3.4
[SiH3]C/C=C/Oc1ccccc1,C9–H21,1.080,1.296,-96.9,12.8